Bond lengths and angles, calculated (gas phase, atoms numbered as in the SMILES, hydrogens last)

**C[C@@H](CC1CC1)OC(=O)CCCO**

{"bond": "C1-C2", "length_angstrom": 1.510}
{"bond": "C2-C3", "length_angstrom": 1.520}
{"bond": "C3-C4", "length_angstrom": 1.505}
{"bond": "C4-C5", "length_angstrom": 1.501}
{"bond": "C5-C6", "length_angstrom": 1.504}
{"bond": "C2-O7", "length_angstrom": 1.452}
{"bond": "O7-C8", "length_angstrom": 1.336}
{"bond": "C8=O9", "length_angstrom": 1.213}
{"bond": "C8-C10", "length_angstrom": 1.503}
{"bond": "C10-C11", "length_angstrom": 1.535}
{"bond": "C11-C12", "length_angstrom": 1.525}
{"bond": "C12-O13", "length_angstrom": 1.415}
{"bond": "C6-C4", "length_angstrom": 1.504}
{"bond": "C1-H14", "length_angstrom": 1.090}
{"bond": "C1-H15", "length_angstrom": 1.088}
{"bond": "C1-H16", "length_angstrom": 1.088}
{"bond": "C2-H17", "length_angstrom": 1.089}
{"bond": "C3-H18", "length_angstrom": 1.093}
{"bond": "C3-H19", "length_angstrom": 1.091}
{"bond": "C4-H20", "length_angstrom": 1.082}
{"bond": "C5-H21", "length_angstrom": 1.080}
{"bond": "C5-H22", "length_angstrom": 1.079}
{"bond": "C6-H23", "length_angstrom": 1.081}
{"bond": "C6-H24", "length_angstrom": 1.079}
{"bond": "C10-H25", "length_angstrom": 1.087}
{"bond": "C10-H26", "length_angstrom": 1.088}
{"bond": "C11-H27", "length_angstrom": 1.090}
{"bond": "C11-H28", "length_angstrom": 1.092}
{"bond": "C12-H29", "length_angstrom": 1.093}
{"bond": "C12-H30", "length_angstrom": 1.089}
{"bond": "O13-H31", "length_angstrom": 0.964}

{"angle": "C1-C2-C3", "value_degrees": 113.7}
{"angle": "C1-C2-O7", "value_degrees": 105.8}
{"angle": "C3-C2-O7", "value_degrees": 109.0}
{"angle": "C2-C3-C4", "value_degrees": 112.3}
{"angle": "C3-C4-C5", "value_degrees": 119.2}
{"angle": "C3-C4-C6", "value_degrees": 118.3}
{"angle": "C5-C4-C6", "value_degrees": 60.1}
{"angle": "C4-C5-C6", "value_degrees": 60.1}
{"angle": "C5-C6-C4", "value_degrees": 59.9}
{"angle": "C2-O7-C8", "value_degrees": 116.5}
{"angle": "O7-C8-O9", "value_degrees": 123.7}
{"angle": "O7-C8-C10", "value_degrees": 112.6}
{"angle": "O9-C8-C10", "value_degrees": 123.7}
{"angle": "C8-C10-C11", "value_degrees": 112.0}

**CSc1cnnc([C@@H](Nc2nc(C(F)(F)F)ns2)N(C)C)n1**

{"bond": "C1-S2", "length_angstrom": 1.797}
{"bond": "S2-C3", "length_angstrom": 1.736}
{"bond": "C3:C4", "length_angstrom": 1.416}
{"bond": "C4:N5", "length_angstrom": 1.311}
{"bond": "N5:N6", "length_angstrom": 1.347}
{"bond": "N6:C7", "length_angstrom": 1.318}
{"bond": "C7-C8", "length_angstrom": 1.521}
{"bond": "C8-N9", "length_angstrom": 1.440}
{"bond": "N9-C10", "length_angstrom": 1.351}
{"bond": "C10:N11", "length_angstrom": 1.313}
{"bond": "N11:C12", "length_angstrom": 1.360}
{"bond": "C12-C13", "length_angstrom": 1.508}
{"bond": "C13-F14", "length_angstrom": 1.335}
{"bond": "C13-F15", "length_angstrom": 1.326}
{"bond": "C13-F16", "length_angstrom": 1.336}
{"bond": "C12:N17", "length_angstrom": 1.302}
{"bond": "N17:S18", "length_angstrom": 1.663}
{"bond": "C8-N19", "length_angstrom": 1.445}
{"bond": "N19-C20", "length_angstrom": 1.450}
{"bond": "N19-C21", "length_angstrom": 1.452}
{"bond": "C7:N22", "length_angstrom": 1.348}
{"bond": "N22:C3", "length_angstrom": 1.318}
{"bond": "S18:C10", "length_angstrom": 1.737}
{"bond": "C1-H23", "length_angstrom": 1.085}
{"bond": "C1-H24", "length_angstrom": 1.087}
{"bond": "C1-H25", "length_angstrom": 1.086}
{"bond": "C4-H26", "length_angstrom": 1.081}
{"bond": "C8-H27", "length_angstrom": 1.098}
{"bond": "N9-H28", "length_angstrom": 1.008}
{"bond": "C20-H29", "length_angstrom": 1.094}
{"bond": "C20-H30", "length_angstrom": 1.090}
{"bond": "C20-H31", "length_angstrom": 1.089}
{"bond": "C21-H32", "length_angstrom": 1.089}
{"bond": "C21-H33", "length_angstrom": 1.098}
{"bond": "C21-H34", "length_angstrom": 1.088}

{"angle": "C1-S2-C3", "value_degrees": 100.6}
{"angle": "S2-C3-C4", "value_degrees": 118.4}
{"angle": "S2-C3-N22", "value_degrees": 121.5}
{"angle": "C4-C3-N22", "value_degrees": 120.1}
{"angle": "C3-C4-N5", "value_degrees": 121.7}
{"angle": "C4-N5-N6", "value_degrees": 118.3}
{"angle": "N5-N6-C7", "value_degrees": 118.3}
{"angle": "N6-C7-C8", "value_degrees": 118.0}
{"angle": "N6-C7-N22", "value_degrees": 126.8}
{"angle": "C8-C7-N22", "value_degrees": 115.3}
{"angle": "C7-C8-N9", "value_degrees": 108.8}
{"angle": "C7-C8-N19", "value_degrees": 115.5}
{"angle": "N9-C8-N19", "value_degrees": 108.5}
{"angle": "C8-N9-C10", "value_degrees": 120.5}

**CN(C)c1cnncc1CC[C@@H](Br)[C@H]1CNc2nscc2C1**

{"bond": "C1-N2", "length_angstrom": 1.460}
{"bond": "N2-C3", "length_angstrom": 1.455}
{"bond": "N2-C4", "length_angstrom": 1.403}
{"bond": "C4:C5", "length_angstrom": 1.405}
{"bond": "C5:N6", "length_angstrom": 1.328}
{"bond": "N6:N7", "length_angstrom": 1.333}
{"bond": "N7:C8", "length_angstrom": 1.329}
{"bond": "C8:C9", "length_angstrom": 1.397}
{"bond": "C9-C10", "length_angstrom": 1.508}
{"bond": "C10-C11", "length_angstrom": 1.544}
{"bond": "C11-C12", "length_angstrom": 1.524}
{"bond": "C12-Br13", "length_angstrom": 1.967}
{"bond": "C12-C14", "length_angstrom": 1.516}
{"bond": "C14-C15", "length_angstrom": 1.528}
{"bond": "C15-N16", "length_angstrom": 1.456}
{"bond": "N16-C17", "length_angstrom": 1.379}
{"bond": "C17:N18", "length_angstrom": 1.318}
{"bond": "N18:S19", "length_angstrom": 1.653}
{"bond": "S19:C20", "length_angstrom": 1.702}
{"bond": "C20:C21", "length_angstrom": 1.365}
{"bond": "C21-C22", "length_angstrom": 1.500}
{"bond": "C9:C4", "length_angstrom": 1.393}
{"bond": "C22-C14", "length_angstrom": 1.529}
{"bond": "C21:C17", "length_angstrom": 1.431}
{"bond": "C1-H23", "length_angstrom": 1.097}
{"bond": "C1-H24", "length_angstrom": 1.086}
{"bond": "C1-H25", "length_angstrom": 1.089}
{"bond": "C3-H26", "length_angstrom": 1.097}
{"bond": "C3-H27", "length_angstrom": 1.088}
{"bond": "C3-H28", "length_angstrom": 1.088}
{"bond": "C5-H29", "length_angstrom": 1.080}
{"bond": "C8-H30", "length_angstrom": 1.084}
{"bond": "C10-H31", "length_angstrom": 1.089}
{"bond": "C10-H32", "length_angstrom": 1.092}
{"bond": "C11-H33", "length_angstrom": 1.090}
{"bond": "C11-H34", "length_angstrom": 1.089}
{"bond": "C12-H35", "length_angstrom": 1.090}
{"bond": "C14-H36", "length_angstrom": 1.096}
{"bond": "C15-H37", "length_angstrom": 1.090}
{"bond": "C15-H38", "length_angstrom": 1.095}
{"bond": "N16-H39", "length_angstrom": 1.006}
{"bond": "C20-H40", "length_angstrom": 1.079}
{"bond": "C22-H41", "length_angstrom": 1.089}
{"bond": "C22-H42", "length_angstrom": 1.093}

{"angle": "C1-N2-C3", "value_degrees": 111.1}
{"angle": "C1-N2-C4", "value_degrees": 114.5}
{"angle": "C3-N2-C4", "value_degrees": 116.3}
{"angle": "N2-C4-C5", "value_degrees": 122.5}
{"angle": "N2-C4-C9", "value_degrees": 121.4}
{"angle": "C5-C4-C9", "value_degrees": 115.9}
{"angle": "C4-C5-N6", "value_degrees": 124.8}
{"angle": "C5-N6-N7", "value_degrees": 119.4}
{"angle": "N6-N7-C8", "value_degrees": 118.3}
{"angle": "N7-C8-C9", "value_degrees": 125.7}
{"angle": "C8-C9-C10", "value_degrees": 119.1}
{"angle": "C8-C9-C4", "value_degrees": 115.6}
{"angle": "C10-C9-C4", "value_degrees": 125.1}
{"angle": "C9-C10-C11", "value_degrees": 113.1}

**C=CO[C@@H](/C=C/c1ccc(N)cc1)[N+](=O)[O-]**

{"bond": "C1=C2", "length_angstrom": 1.330}
{"bond": "C2-O3", "length_angstrom": 1.369}
{"bond": "O3-C4", "length_angstrom": 1.381}
{"bond": "C4-C5", "length_angstrom": 1.483}
{"bond": "C5=C6", "length_angstrom": 1.338}
{"bond": "C6-C7", "length_angstrom": 1.460}
{"bond": "C7:C8", "length_angstrom": 1.400}
{"bond": "C8:C9", "length_angstrom": 1.382}
{"bond": "C9:C10", "length_angstrom": 1.400}
{"bond": "C10-N11", "length_angstrom": 1.391}
{"bond": "C10:C12", "length_angstrom": 1.395}
{"bond": "C12:C13", "length_angstrom": 1.386}
{"bond": "C4-N14", "length_angstrom": 1.544}
{"bond": "N14=O15", "length_angstrom": 1.221}
{"bond": "N14-O16", "length_angstrom": 1.214}
{"bond": "C13:C7", "length_angstrom": 1.397}
{"bond": "C1-H17", "length_angstrom": 1.078}
{"bond": "C1-H18", "length_angstrom": 1.079}
{"bond": "C2-H19", "length_angstrom": 1.079}
{"bond": "C4-H20", "length_angstrom": 1.089}
{"bond": "C5-H21", "length_angstrom": 1.082}
{"bond": "C6-H22", "length_angstrom": 1.086}
{"bond": "C8-H23", "length_angstrom": 1.081}
{"bond": "C9-H24", "length_angstrom": 1.082}
{"bond": "N11-H25", "length_angstrom": 1.006}
{"bond": "N11-H26", "length_angstrom": 1.006}
{"bond": "C12-H27", "length_angstrom": 1.082}
{"bond": "C13-H28", "length_angstrom": 1.082}

{"angle": "C1-C2-O3", "value_degrees": 127.5}
{"angle": "C2-O3-C4", "value_degrees": 116.7}
{"angle": "O3-C4-C5", "value_degrees": 109.7}
{"angle": "O3-C4-N14", "value_degrees": 109.3}
{"angle": "C5-C4-N14", "value_degrees": 107.7}
{"angle": "C4-C5-C6", "value_degrees": 121.4}
{"angle": "C5-C6-C7", "value_degrees": 126.9}
{"angle": "C6-C7-C8", "value_degrees": 123.2}
{"angle": "C6-C7-C13", "value_degrees": 119.1}
{"angle": "C8-C7-C13", "value_degrees": 117.7}
{"angle": "C7-C8-C9", "value_degrees": 121.2}
{"angle": "C8-C9-C10", "value_degrees": 120.7}
{"angle": "C9-C10-N11", "value_degrees": 120.5}
{"angle": "C9-C10-C12", "value_degrees": 118.6}